Reaction enthalpies from bond strengths, calculated (isolated molecules, 298.15 K, bond dissociation enthalpies in kJ/mol, ±2 kJ/mol):

C#CCOC=O + C (methane) -> C#CC(C)OC=O + [H][H] (hydrogen): ΔH 37 kJ/mol
  broken: C-H in C#CCOC=O 367, C-H in C (methane) 438
  formed: C-C in C#CC(C)OC=O 333, H-H in [H][H] (hydrogen) 435

NC1CN(Br)CCO1 + C (methane) -> CN1CCOC(N)C1 + Br (hydrogen bromide): ΔH -63 kJ/mol
  broken: N-Br in NC1CN(Br)CCO1 201, C-H in C (methane) 438
  formed: N-C in CN1CCOC(N)C1 337, Br-H in Br (hydrogen bromide) 365

C=CC(=O)OCS + ClCl (chlorine) -> Cl (hydrogen chloride) + C=CC(=O)OC(S)Cl: ΔH -105 kJ/mol
  broken: H-C in C=CC(=O)OCS 407, Cl-Cl in ClCl (chlorine) 242
  formed: H-Cl in Cl (hydrogen chloride) 431, C-Cl in C=CC(=O)OC(S)Cl 323

CSc1cnc[nH]1 + F (hydrogen fluoride) -> CF (fluoromethane) + Sc1cnc[nH]1: ΔH 47 kJ/mol
  broken: C-S in CSc1cnc[nH]1 243, F-H in F (hydrogen fluoride) 570
  formed: C-F in CF (fluoromethane) 461, S-H in Sc1cnc[nH]1 305